# Conformers, calculated (gas phase, atoms numbered as in the SMILES, hydrogens last, ±0.004 eV)

## C[C@@H](O)CC(=O)O

conformer  shape                                                                                                      relative energy (eV)
1          C1-C2-O3-H12 -177°; C1-C2-C4-C5 179°; C2-C4-C5-O6 11°; C4-C5-O7-H15 -178°; hydrogen bond O3-H···O6 2.10 Å  0.000
2          C1-C2-O3-H12 68°; C1-C2-C4-C5 -65°; C2-C4-C5-O6 -21°; C4-C5-O7-H15 178°; hydrogen bond O3-H···O6 2.08 Å    0.046
3          C1-C2-O3-H12 177°; C1-C2-C4-C5 168°; C2-C4-C5-O6 -133°; C4-C5-O7-H15 -180°                                 0.104
4          C1-C2-O3-H12 -54°; C1-C2-C4-C5 70°; C2-C4-C5-O6 9°; C4-C5-O7-H15 -179°                                     0.117
5          C1-C2-O3-H12 71°; C1-C2-C4-C5 -52°; C2-C4-C5-O6 124°; C4-C5-O7-H15 179°                                    0.121

15
C[C@@H](O)CC(=O)O conformer 1, 0.000 eV
C -1.463 1.480 -0.186
C -0.405 0.472 -0.573
O 0.677 1.194 -1.132
C 0.048 -0.337 0.634
C 1.088 -1.359 0.280
O 1.677 -1.425 -0.772
O 1.323 -2.218 1.287
H -1.776 2.044 -1.062
H -1.060 2.178 0.546
H -2.333 0.984 0.242
H -0.813 -0.218 -1.320
H 1.322 0.538 -1.418
H -0.790 -0.847 1.111
H 0.485 0.330 1.381
H 2.020 -2.814 0.982

15
C[C@@H](O)CC(=O)O conformer 2, 0.046 eV
C -0.812 1.133 1.026
C -0.144 1.045 -0.337
O 1.190 1.516 -0.298
C -0.213 -0.359 -0.933
C 0.557 -1.377 -0.141
O 1.449 -1.138 0.638
O 0.165 -2.634 -0.410
H -0.769 2.158 1.385
H -0.303 0.495 1.747
H -1.857 0.828 0.968
H -0.662 1.713 -1.026
H 1.684 0.885 0.237
H 0.222 -0.350 -1.934
H -1.243 -0.700 -1.033
H 0.736 -3.215 0.110

15
C[C@@H](O)CC(=O)O conformer 3, 0.104 eV
C 0.287 1.206 1.634
C 0.414 0.548 0.278
O 1.671 -0.105 0.260
C -0.739 -0.434 0.048
C -0.867 -0.915 -1.369
O -1.880 -0.962 -2.011
O 0.325 -1.311 -1.889
H 1.135 1.865 1.804
H 0.278 0.448 2.416
H -0.631 1.789 1.696
H 0.383 1.318 -0.501
H 1.748 -0.572 -0.575
H -1.692 0.020 0.310
H -0.578 -1.300 0.692
H 0.145 -1.594 -2.794

15
C[C@@H](O)CC(=O)O conformer 4, 0.117 eV
C 0.515 -0.243 -1.555
C -0.112 -0.865 -0.323
O 0.462 -2.138 -0.038
C 0.125 -0.046 0.929
C -0.635 1.247 0.944
O -1.481 1.583 0.156
O -0.270 2.022 1.985
H 0.339 -0.869 -2.430
H 0.080 0.736 -1.751
H 1.591 -0.141 -1.415
H -1.189 -0.966 -0.475
H 0.390 -2.680 -0.826
H -0.186 -0.620 1.804
H 1.187 0.163 1.058
H -0.817 2.816 1.935

## CCOc1cnn(C)c1Oc1cc([N+](=O)[O-])c[nH]1

conformer  shape                                                                                                relative energy (eV)
1          C1-C2-O3-C4 -180°; C2-O3-C4-C5 94°; N7-C9-O10-C11 114°; C9-O10-C11-C12 -133°; C12-C13-N14-O15 -179°  0.000
2          C1-C2-O3-C4 -178°; C2-O3-C4-C5 -3°; N7-C9-O10-C11 90°; C9-O10-C11-C12 -7°; C12-C13-N14-O15 -180°     0.084
3          C1-C2-O3-C4 -178°; C2-O3-C4-C5 -4°; N7-C9-O10-C11 103°; C9-O10-C11-C12 -8°; C12-C13-N14-O15 179°     0.084
4          C1-C2-O3-C4 -178°; C2-O3-C4-C5 -7°; N7-C9-O10-C11 112°; C9-O10-C11-C12 -8°; C12-C13-N14-O15 0°       0.085
5          C1-C2-O3-C4 -69°; C2-O3-C4-C5 -30°; N7-C9-O10-C11 113°; C9-O10-C11-C12 -10°; C12-C13-N14-O15 -179°   0.105

## FC(F)(F)[C@@]1(Cc2ccccc2)CCCNC1

conformer  shape                                                                                    relative energy (eV)
1          F1-C2-C5-C6 58°; C2-C5-C6-C7 179°; C5-C6-C7-C8 90°; C2 on C5 axial; C6 on C5 equatorial  0.000
2          F1-C2-C5-C6 -73°; C2-C5-C6-C7 63°; C5-C6-C7-C8 86°; C2 on C5 axial; C6 on C5 equatorial  0.031
3          F1-C2-C5-C6 69°; C2-C5-C6-C7 -60°; C5-C6-C7-C8 97°; C2 on C5 axial; C6 on C5 equatorial  0.052

## C=CC/C=N/OC(=O)C[SiH3]

conformer  shape                                                                                          relative energy (eV)
1          C1-C2-C3-C4 -117°; C2-C3-C4-N5 -114°; C4-N5-O6-C7 -177°; N5-O6-C7-O8 -179°; O6-C7-C9-Si10 83°  0.000
2          C1-C2-C3-C4 117°; C2-C3-C4-N5 116°; C4-N5-O6-C7 -179°; N5-O6-C7-O8 179°; O6-C7-C9-Si10 84°     0.002
3          C1-C2-C3-C4 116°; C2-C3-C4-N5 116°; C4-N5-O6-C7 174°; N5-O6-C7-O8 -3°; O6-C7-C9-Si10 -94°      0.004
4          C1-C2-C3-C4 116°; C2-C3-C4-N5 117°; C4-N5-O6-C7 176°; N5-O6-C7-O8 0°; O6-C7-C9-Si10 90°        0.004
5          C1-C2-C3-C4 -14°; C2-C3-C4-N5 114°; C4-N5-O6-C7 174°; N5-O6-C7-O8 179°; O6-C7-C9-Si10 -82°     0.007

## O=S(=O)(c1ccc(F)cc1)[C@@H]1CCC[C@@H]2CSCO[C@H]21

conformer  shape                                                                                                                                                    relative energy (eV)
1          O1-S2-C4-C5 12°; O1-S2-C11-C12 80°; S2 on C11 equatorial; C16 on C15 equatorial; O19 on C20 equatorial; C14 on C15 equatorial; C11 on C20 equatorial     0.000
2          O1-S2-C4-C5 160°; O1-S2-C11-C12 -157°; S2 on C11 equatorial; C16 on C15 equatorial; O19 on C20 equatorial; C14 on C15 equatorial; C11 on C20 equatorial  0.088
3          O1-S2-C4-C5 157°; O1-S2-C11-C12 -160°; S2 on C11 equatorial; C16 on C15 equatorial; O19 on C20 equatorial; C14 on C15 equatorial; C11 on C20 equatorial  0.088
4          O1-S2-C4-C5 -16°; O1-S2-C11-C12 72°; S2 on C11 equatorial; C16 on C15 equatorial; O19 on C20 equatorial; C14 on C15 equatorial; C11 on C20 equatorial    0.121